Tautomeric equilibria, calculated (gas phase, 298.15 K, machine-learned potential, ±0.5 kcal/mol):

tautomer A: tautomer B | ΔH (A to B) (kcal/mol) | ΔG (A to B) (kcal/mol)
[N-]=[N+]=NC(=O)CCCCC(N)=O: [N-]=[N+]=NC(=O)CCCC=C(N)O | 24.5 | 23.4
[N-]=[N+]=NC(=O)CCCCC(N)=O: [N-]=[N+]=NC(O)=CCCC=C(N)O | 46.0 | 45.1
[N-]=[N+]=NC(=O)CCCCC(N)=O: [N-]=[N+]=NC(O)=CCCCC(N)=O | 14.0 | 14.3
[N-]=[N+]=NC(=O)CCCCC(N)=O: [N-]=[N+]=NC(=O)CCCCC(=N)O | 12.6 | 12.1
N#Cc1ccc(CC(=N)O)cc1: N#Cc1ccc(CC(N)=O)cc1 | -10.5 | -10.8
N#Cc1ccc(CC(=N)O)cc1: N#Cc1ccc(C=C(N)O)cc1 | 7.4 | 7.6
Nc1ncnc(Cl)c1N: N=c1[nH]cnc(Cl)c1N | 12.3 | 12.3
Nc1ncnc(Cl)c1N: N=c1nc[nH]c(Cl)c1N | 17.1 | 16.8